## Calculated effects of one substituent (isolated molecules, 298.15 K, ±0.6 kcal/mol)

### Bond dissociation enthalpy

{"substituent": "mercapto", "molecule": "Nc1ccc(CC(S)C(=O)O)cc1", "product": "Nc1ccc(C[C](S)C(=O)O)cc1 + [H]", "bond_dissociation_enthalpy_kcal_per_mol": 84.5}
{"substituent": "cyanomethyl", "molecule": "N#CCC(Cc1ccc(N)cc1)C(=O)O", "product": "N#CC[C](Cc1ccc(N)cc1)C(=O)O + [H]", "bond_dissociation_enthalpy_kcal_per_mol": 91.3}
{"substituent": "trimethylsilyl", "molecule": "C[Si](C)(C)C(Cc1ccc(N)cc1)C(=O)O", "product": "C[Si](C)(C)[C](Cc1ccc(N)cc1)C(=O)O + [H]", "bond_dissociation_enthalpy_kcal_per_mol": 92.4}
{"substituent": "carboxymethyl", "molecule": "Nc1ccc(CC(CC(=O)O)C(=O)O)cc1", "product": "Nc1ccc(C[C](CC(=O)O)C(=O)O)cc1 + [H]", "bond_dissociation_enthalpy_kcal_per_mol": 92.8}
{"substituent": "H", "molecule": "Nc1ccc(CCC(=O)O)cc1", "product": "Nc1ccc(C[CH]C(=O)O)cc1 + [H]", "bond_dissociation_enthalpy_kcal_per_mol": 93.9}
{"substituent": "trifluoromethyl", "molecule": "Nc1ccc(CC(C(=O)O)C(F)(F)F)cc1", "product": "Nc1ccc(C[C](C(=O)O)C(F)(F)F)cc1 + [H]", "bond_dissociation_enthalpy_kcal_per_mol": 96.8}

{"substituent": "methoxy", "molecule": "COC(=O)c1ccc(OC)cn1", "product": "COC(=O)c1[c]cc(OC)cn1 + [H]", "bond_dissociation_enthalpy_kcal_per_mol": 114.3}
{"substituent": "ethyl", "molecule": "CCc1ccc(C(=O)OC)nc1", "product": "CCc1c[c]c(C(=O)OC)nc1 + [H]", "bond_dissociation_enthalpy_kcal_per_mol": 114.6}
{"substituent": "phenyl", "molecule": "COC(=O)c1ccc(-c2ccccc2)cn1", "product": "COC(=O)c1[c]cc(-c2ccccc2)cn1 + [H]", "bond_dissociation_enthalpy_kcal_per_mol": 114.7}
{"substituent": "vinyl", "molecule": "C=Cc1ccc(C(=O)OC)nc1", "product": "C=Cc1c[c]c(C(=O)OC)nc1 + [H]", "bond_dissociation_enthalpy_kcal_per_mol": 114.7}
{"substituent": "ethynyl", "molecule": "C#Cc1ccc(C(=O)OC)nc1", "product": "C#Cc1c[c]c(C(=O)OC)nc1 + [H]", "bond_dissociation_enthalpy_kcal_per_mol": 115.0}
{"substituent": "carboxy", "molecule": "COC(=O)c1ccc(C(=O)O)cn1", "product": "COC(=O)c1[c]cc(C(=O)O)cn1 + [H]", "bond_dissociation_enthalpy_kcal_per_mol": 115.3}
{"substituent": "trifluoromethyl", "molecule": "COC(=O)c1ccc(C(F)(F)F)cn1", "product": "COC(=O)c1[c]cc(C(F)(F)F)cn1 + [H]", "bond_dissociation_enthalpy_kcal_per_mol": 115.6}
{"substituent": "nitro", "molecule": "COC(=O)c1ccc([N+](=O)[O-])cn1", "product": "COC(=O)c1[c]cc([N+](=O)[O-])cn1 + [H]", "bond_dissociation_enthalpy_kcal_per_mol": 115.6}

### Hydrogenation of the C#C bond to C=C with [H][H]

{"substituent": "acetamido", "molecule": "CC(=O)NCC#CCO", "product": "CC(=O)NCC=CCO", "reaction_enthalpy_kcal_per_mol": -44.5}
{"substituent": "mercapto", "molecule": "OCC#CCS", "product": "OCC=CCS", "reaction_enthalpy_kcal_per_mol": -43.1}
{"substituent": "trifluoromethyl", "molecule": "OCC#CCC(F)(F)F", "product": "OCC=CCC(F)(F)F", "reaction_enthalpy_kcal_per_mol": -42.8}
{"substituent": "acetyl", "molecule": "CC(=O)CC#CCO", "product": "CC(=O)CC=CCO", "reaction_enthalpy_kcal_per_mol": -41.9}
{"substituent": "4-(trifluoromethyl)phenyl", "molecule": "OCC#CCc1ccc(C(F)(F)F)cc1", "product": "OCC=CCc1ccc(C(F)(F)F)cc1", "reaction_enthalpy_kcal_per_mol": -41.5}
{"substituent": "cyclopropyl", "molecule": "OCC#CCC1CC1", "product": "OCC=CCC1CC1", "reaction_enthalpy_kcal_per_mol": -40.8}
{"substituent": "H", "molecule": "CC#CCO", "product": "CC=CCO", "reaction_enthalpy_kcal_per_mol": -40.5}
{"substituent": "hydroxymethyl", "molecule": "OCC#CCCO", "product": "OCC=CCCO", "reaction_enthalpy_kcal_per_mol": -40.4}